Chair cut from lithium fluoride, Li21F21, heated, 1.5 ps at each temperature, calculated

| temperature (K) | bonds left from before heating | pieces | outcome |
| --- | --- | --- | --- |
| 300 | 97% | 1 | bends but holds |
| 700 | 88% | 1 | bends but holds |
| 1100 | 61% | 1 | loses its order and draws into a ball |
| 1600 | 29% | 1 | loses its order |
| 2200 | 13% | 1 | loses its order |

---

Gate cut from silicon, H66Si49, heated, 1.5 ps at each temperature

| temperature (K) | bonds left from before heating | pieces | outcome |
| --- | --- | --- | --- |
| 300 | 100% | 1 | holds its shape |
| 700 | 100% | 1 | holds its shape |
| 1100 | 100% | 1 | holds its shape |
| 1600 | 100% | 1 | holds its shape |
| 2200 | 100% | 1 | bends but holds |

---

Mushroom cut from gold, Au40

Root-mean-square spreads of the atoms along three axes (Å): as cut 3.4 × 2.4 × 2.1, relaxed 2.5 × 2.4 × 2.3

Energy released: 9.7 eV, error not measured

As cut (Å):
Au (-4.05, -2.01, 10.11); Au (-4.04, 0.00, 8.08); Au (-4.04, 2.03, 10.09); Au (-2.00, -4.03, 10.09); Au (-2.03, -2.00, 8.08); Au (-2.06, -2.01, 12.13); Au (-2.01, 0.00, 2.02); Au (-2.03, -0.02, 6.07); Au (-2.03, -0.02, 10.13); Au (-2.02, 2.04, 8.11); Au (-2.03, 2.00, 12.15); Au (-2.01, 4.05, 10.08); Au (-0.00, -4.07, 8.11); Au (0.00, -4.04, 12.12); Au (0.02, -2.04, 2.02); Au (0.00, -2.05, 6.05); Au (-0.04, -2.04, 10.11); Au (-0.02, -0.03, 0.01); Au (0.01, -0.01, 4.06); Au (-0.03, -0.02, 8.07); Au (-0.04, -0.01, 12.13); Au (0.01, 2.04, 1.98); Au (0.01, 2.05, 6.08); Au (-0.00, 2.01, 10.10); Au (0.01, 4.05, 8.09); Au (2.01, -4.05, 10.11); Au (2.01, -2.04, -0.01); Au (2.05, -2.01, 4.07); Au (2.02, -2.02, 8.09); Au (2.03, -2.05, 12.13); Au (2.03, 0.02, 2.02); Au (2.02, -0.01, 6.07); Au (2.02, -0.01, 10.12); Au (2.00, 2.04, 8.09); Au (1.99, 2.02, 12.12); Au (2.05, 4.04, 10.12); Au (4.06, -4.07, 8.05); Au (4.05, -2.03, 10.12); Au (4.01, -0.03, 8.11); Au (4.01, 2.03, 10.14)

Relaxed (Å):
Au -3.78 -1.07 10.68
Au -3.83 -0.95 7.95
Au -3.20 1.27 9.48
Au -2.53 -2.99 9.26
Au -2.80 -3.17 6.52
Au -1.25 -1.65 11.55
Au -1.34 -1.81 3.98
Au -3.58 -0.82 5.22
Au -0.57 1.12 8.23
Au -3.03 1.44 6.73
Au -2.27 0.82 11.97
Au -2.10 3.48 8.39
Au -0.48 -4.16 7.77
Au -0.23 -3.91 10.47
Au -0.73 -4.21 5.11
Au -1.27 -0.92 6.60
Au -0.13 -1.58 8.94
Au 0.92 -0.22 3.95
Au -1.56 0.93 4.43
Au -0.89 3.06 6.03
Au 0.42 0.54 11.95
Au 0.65 2.44 3.91
Au 1.72 3.83 5.96
Au -0.76 2.59 10.60
Au 0.63 3.66 8.45
Au 2.01 -3.50 8.96
Au 1.19 -2.88 3.73
Au 1.73 -3.67 6.25
Au 1.32 -0.45 6.80
Au 1.52 -1.96 11.27
Au 3.12 -1.46 5.08
Au 2.78 1.37 5.32
Au 1.77 0.29 9.36
Au 3.03 2.49 7.88
Au 3.08 0.20 11.86
Au 2.03 2.63 10.62
Au 4.02 -2.71 7.33
Au 3.83 -1.55 9.77
Au 4.07 -0.01 7.32
Au 4.43 1.18 9.76